Bond dissociation enthalpies, calculated (isolated molecules, 298.15 K, machine-learned potential, ±2 kJ/mol):

**CN=Cc1ccc(C(F)(F)F)cc1**

{"bond": "C-N", "radicals_formed": "methyl radical ([CH3]) + [N]=Cc1ccc(C(F)(F)F)cc1", "bond_dissociation_enthalpy_kj_per_mol": 322.1}
{"bond": "C-C", "radicals_formed": "[CH]=NC + FC(F)(F)c1cc[c]cc1", "bond_dissociation_enthalpy_kj_per_mol": 443.3}
{"bond": "C-C", "radicals_formed": "CN=Cc1cc[c]cc1 + F[C](F)F", "bond_dissociation_enthalpy_kj_per_mol": 462.2}
{"bond": "C-F", "radicals_formed": "CN=Cc1ccc([C](F)F)cc1 + fluorine atom ([F])", "bond_dissociation_enthalpy_kj_per_mol": 491.7}
{"bond": "C-H", "radicals_formed": "[CH2]N=Cc1ccc(C(F)(F)F)cc1 + hydrogen atom ([H])", "bond_dissociation_enthalpy_kj_per_mol": 352.5}
{"bond": "C-H", "radicals_formed": "CN=[C]c1ccc(C(F)(F)F)cc1 + hydrogen atom ([H])", "bond_dissociation_enthalpy_kj_per_mol": 411.6}
{"bond": "C-H", "radicals_formed": "CN=Cc1[c]cc(C(F)(F)F)cc1 + hydrogen atom ([H])", "bond_dissociation_enthalpy_kj_per_mol": 475.5}
{"bond": "C-H", "radicals_formed": "CN=Cc1c[c]c(C(F)(F)F)cc1 + hydrogen atom ([H])", "bond_dissociation_enthalpy_kj_per_mol": 476.9}

**O=C(NCF)OCCc1ccccc1**

{"bond": "C-N", "radicals_formed": "O=[C]OCCc1ccccc1 + [NH]CF", "bond_dissociation_enthalpy_kj_per_mol": 424.3}
{"bond": "C-N", "radicals_formed": "[NH]C(=O)OCCc1ccccc1 + [CH2]F", "bond_dissociation_enthalpy_kj_per_mol": 426.0}
{"bond": "C-F", "radicals_formed": "[CH2]NC(=O)OCCc1ccccc1 + fluorine atom ([F])", "bond_dissociation_enthalpy_kj_per_mol": 461.0}
{"bond": "C-O", "radicals_formed": "O=[C]NCF + [O]CCc1ccccc1", "bond_dissociation_enthalpy_kj_per_mol": 423.0}
{"bond": "C-O", "radicals_formed": "[O]C(=O)NCF + [CH2]Cc1ccccc1", "bond_dissociation_enthalpy_kj_per_mol": 383.9}
{"bond": "C-C", "radicals_formed": "[CH2]OC(=O)NCF + benzyl radical ([CH2]c1ccccc1)", "bond_dissociation_enthalpy_kj_per_mol": 327.4}
{"bond": "C-C", "radicals_formed": "[CH2]COC(=O)NCF + phenyl radical ([c]1ccccc1)", "bond_dissociation_enthalpy_kj_per_mol": 439.4}
{"bond": "N-H", "radicals_formed": "O=C([N]CF)OCCc1ccccc1 + hydrogen atom ([H])", "bond_dissociation_enthalpy_kj_per_mol": 463.3}
{"bond": "C-H", "radicals_formed": "O=C(N[CH]F)OCCc1ccccc1 + hydrogen atom ([H])", "bond_dissociation_enthalpy_kj_per_mol": 416.6}
{"bond": "C-H", "radicals_formed": "O=C(NCF)O[CH]Cc1ccccc1 + hydrogen atom ([H])", "bond_dissociation_enthalpy_kj_per_mol": 419.9}
{"bond": "C-H", "radicals_formed": "O=C(NCF)OC[CH]c1ccccc1 + hydrogen atom ([H])", "bond_dissociation_enthalpy_kj_per_mol": 375.6}
{"bond": "C-H", "radicals_formed": "O=C(NCF)OCCc1[c]cccc1 + hydrogen atom ([H])", "bond_dissociation_enthalpy_kj_per_mol": 470.3}
{"bond": "C-H", "radicals_formed": "O=C(NCF)OCCc1c[c]ccc1 + hydrogen atom ([H])", "bond_dissociation_enthalpy_kj_per_mol": 470.3}
{"bond": "C-H", "radicals_formed": "O=C(NCF)OCCc1cc[c]cc1 + hydrogen atom ([H])", "bond_dissociation_enthalpy_kj_per_mol": 472.5}

**CC(C)(C)CS(=O)(=O)NCCc1ccccc1**

{"bond": "C-C", "radicals_formed": "methyl radical ([CH3]) + C[C](C)CS(=O)(=O)NCCc1ccccc1", "bond_dissociation_enthalpy_kj_per_mol": 353.4}
{"bond": "C-C", "radicals_formed": "tert-butyl radical (C[C](C)C) + [CH2]S(=O)(=O)NCCc1ccccc1", "bond_dissociation_enthalpy_kj_per_mol": 372.7}
{"bond": "C-S", "radicals_formed": "[CH2]C(C)(C)C + O=[S](=O)NCCc1ccccc1", "bond_dissociation_enthalpy_kj_per_mol": 311.7}
{"bond": "N-S", "radicals_formed": "CC(C)(C)C[S](=O)=O + [NH]CCc1ccccc1", "bond_dissociation_enthalpy_kj_per_mol": 316.7}
{"bond": "C-N", "radicals_formed": "CC(C)(C)CS([NH])(=O)=O + [CH2]Cc1ccccc1", "bond_dissociation_enthalpy_kj_per_mol": 381.8}
{"bond": "C-C", "radicals_formed": "[CH2]NS(=O)(=O)CC(C)(C)C + benzyl radical ([CH2]c1ccccc1)", "bond_dissociation_enthalpy_kj_per_mol": 314.7}
{"bond": "C-C", "radicals_formed": "[CH2]CNS(=O)(=O)CC(C)(C)C + phenyl radical ([c]1ccccc1)", "bond_dissociation_enthalpy_kj_per_mol": 442.1}
{"bond": "C-H", "radicals_formed": "[CH2]C(C)(C)CS(=O)(=O)NCCc1ccccc1 + hydrogen atom ([H])", "bond_dissociation_enthalpy_kj_per_mol": 426.4}
{"bond": "C-H", "radicals_formed": "CC(C)(C)[CH]S(=O)(=O)NCCc1ccccc1 + hydrogen atom ([H])", "bond_dissociation_enthalpy_kj_per_mol": 413.4}
{"bond": "N-H", "radicals_formed": "CC(C)(C)CS(=O)(=O)[N]CCc1ccccc1 + hydrogen atom ([H])", "bond_dissociation_enthalpy_kj_per_mol": 422.0}
{"bond": "C-H", "radicals_formed": "CC(C)(C)CS(=O)(=O)N[CH]Cc1ccccc1 + hydrogen atom ([H])", "bond_dissociation_enthalpy_kj_per_mol": 392.5}
{"bond": "C-H", "radicals_formed": "CC(C)(C)CS(=O)(=O)NC[CH]c1ccccc1 + hydrogen atom ([H])", "bond_dissociation_enthalpy_kj_per_mol": 382.7}
{"bond": "C-H", "radicals_formed": "CC(C)(C)CS(=O)(=O)NCCc1[c]cccc1 + hydrogen atom ([H])", "bond_dissociation_enthalpy_kj_per_mol": 472.0}
{"bond": "C-H", "radicals_formed": "CC(C)(C)CS(=O)(=O)NCCc1c[c]ccc1 + hydrogen atom ([H])", "bond_dissociation_enthalpy_kj_per_mol": 471.4}
{"bond": "C-H", "radicals_formed": "CC(C)(C)CS(=O)(=O)NCCc1cc[c]cc1 + hydrogen atom ([H])", "bond_dissociation_enthalpy_kj_per_mol": 473.0}

**CC(=O)OC1CC(C(C)(C)C)CO1**

{"bond": "C-C", "radicals_formed": "methyl radical ([CH3]) + CC(C)(C)C1COC(O[C]=O)C1", "bond_dissociation_enthalpy_kj_per_mol": 387.1}
{"bond": "C-O", "radicals_formed": "acetyl radical (C[C]=O) + CC(C)(C)C1COC([O])C1", "bond_dissociation_enthalpy_kj_per_mol": 409.1}
{"bond": "C-O", "radicals_formed": "CC([O])=O + CC(C)(C)C1C[CH]OC1", "bond_dissociation_enthalpy_kj_per_mol": 379.1}
{"bond": "C-C", "radicals_formed": "CC(=O)OC1C[CH]CO1 + tert-butyl radical (C[C](C)C)", "bond_dissociation_enthalpy_kj_per_mol": 351.4}
{"bond": "C-C", "radicals_formed": "C[C](C)C1COC(OC(C)=O)C1 + methyl radical ([CH3])", "bond_dissociation_enthalpy_kj_per_mol": 363.5}
{"bond": "C-H", "radicals_formed": "[CH2]C(=O)OC1CC(C(C)(C)C)CO1 + hydrogen atom ([H])", "bond_dissociation_enthalpy_kj_per_mol": 412.3}
{"bond": "C-H", "radicals_formed": "CC(=O)O[C]1CC(C(C)(C)C)CO1 + hydrogen atom ([H])", "bond_dissociation_enthalpy_kj_per_mol": 412.4}
{"bond": "C-H", "radicals_formed": "CC(=O)OC1[CH]C(C(C)(C)C)CO1 + hydrogen atom ([H])", "bond_dissociation_enthalpy_kj_per_mol": 411.0}
{"bond": "C-H", "radicals_formed": "CC(=O)OC1C[C](C(C)(C)C)CO1 + hydrogen atom ([H])", "bond_dissociation_enthalpy_kj_per_mol": 401.2}
{"bond": "C-H", "radicals_formed": "[CH2]C(C)(C)C1COC(OC(C)=O)C1 + hydrogen atom ([H])", "bond_dissociation_enthalpy_kj_per_mol": 425.4}
{"bond": "C-H", "radicals_formed": "CC(=O)OC1CC(C(C)(C)C)[CH]O1 + hydrogen atom ([H])", "bond_dissociation_enthalpy_kj_per_mol": 396.4}